Isomers, computed (isolated molecules, 298.15 K, from a machine-learned potential, ±0.4 kcal/mol):

C4H10N2OSSi

isomer,relative enthalpy (kcal/mol)
C[S@](=O)C[C@](N)([SiH3])C#N,51.8
C[S@](=O)[C@@](N)(C#N)C[SiH3],47.6
CC(=O)CNC(=S)N[SiH3],0.0

C13H25N3O4S

isomer,relative enthalpy (kcal/mol)
CN(C)[C@]12CCCOCC[C@@H]1[C@H](/C=N\O)[C@@H](S(N)(=O)=O)C2,1.5
CN(C)[C@]12CCCOCC[C@@H]1[C@H](/C=N/O)[C@@H](S(N)(=O)=O)C2,2.8
CN(C)[C@]12CCCOCC[C@H]1[C@H](/C=N/O)[C@H](S(N)(=O)=O)C2,0.0
CN(C)[C@]12CCCOCC[C@@H]1[C@H](/C=N\O)[C@H](S(N)(=O)=O)C2,5.0